Interaction energies, calculated (gas phase, molecules kept rigid in the shapes that they have in contact, zero with the same shapes far apart, machine-learned potential, ±0.004 eV)

formaldehyde, C=O and methylphosphine, CP, O···P:

distance (Å): energy (eV)
2.89: -0.074
3.09: -0.119
3.29: -0.130
3.49: -0.124
3.69: -0.110
3.99: -0.087
4.29: -0.067
4.79: -0.042
5.29: -0.027
6.29: -0.013
7.29: -0.007
9.29: -0.003

[SiH3]c1ccc[nH]1 and ethane, CC, Si···C:

3.66: -0.071
3.86: -0.117
4.06: -0.128
4.26: -0.121
4.46: -0.107
4.76: -0.084
5.06: -0.063
5.56: -0.038
6.06: -0.022
7.06: -0.009
8.06: -0.004
10.06: -0.001

C#CCC=S and benzonitrile, N#Cc1ccccc1, C···N:

2.88: -0.107
3.08: -0.185
3.28: -0.203
3.48: -0.193
3.68: -0.171
3.98: -0.135
4.28: -0.103
4.78: -0.065
5.28: -0.041
6.28: -0.018
7.28: -0.009
9.28: -0.003

C[C@@H](C=O)CN and ethane, CC, C···C:

3.37: -0.042
3.57: -0.090
3.77: -0.100
3.97: -0.094
4.17: -0.081
4.47: -0.061
4.77: -0.044
5.27: -0.025
5.77: -0.014
6.77: -0.005
7.77: -0.003
9.77: -0.001